# Reaction enthalpies from bond strengths (calculated, gas phase, 298.15 K, bond dissociation enthalpies in kcal/mol, ±0.5 kcal/mol)

CC(=O)c1cocc1N + hydrogen chloride (Cl) -> CC(=O)c1c(N)coc1Cl + hydrogen ([H][H])
Broken: C-H in CC(=O)c1cocc1N 118.7, Cl-H in hydrogen chloride (Cl) 103.0
Formed: C-Cl in CC(=O)c1c(N)coc1Cl 99.7, H-H in hydrogen ([H][H]) 104.1
ΔH = 221.7 - 203.8 = 17.9 kcal/mol